# Enthalpies of isomers of C5H7F3O3S (computed, isolated molecules, 298.15 K, ±0.9 kJ/mol)

| isomer | ΔH relative to the lowest isomer listed (kJ/mol) |
| --- | --- |
| C[S@@](=O)/C=C/[C@H](O)OC(F)(F)F | 0.0 |
| C[S@@](=O)/C=C/[C@@H](O)OC(F)(F)F | 0.9 |
| C[S@@](=O)/C=C\[C@H](O)OC(F)(F)F | 3.5 |
| C[S@@](=O)/C=C\[C@@H](O)OC(F)(F)F | 4.0 |